Computed effects of one substituent (isolated molecules, 298.15 K, ±2 kJ/mol)

Bond dissociation enthalpy

| substituent | molecule | product | bond dissociation enthalpy (kJ/mol) |
| --- | --- | --- | --- |
| formyl | Cc1ccc(C(C=O)c2ccccc2)cc1 | Cc1ccc([CH]C=O)cc1 + [c]1ccccc1 | 347 |
| acetyl | CC(=O)C(c1ccccc1)c1ccc(C)cc1 | CC(=O)[CH]c1ccc(C)cc1 + [c]1ccccc1 | 351 |
| carbamoyl | Cc1ccc(C(C(N)=O)c2ccccc2)cc1 | Cc1ccc([CH]C(N)=O)cc1 + [c]1ccccc1 | 361 |
| ethyl | CCC(c1ccccc1)c1ccc(C)cc1 | CC[CH]c1ccc(C)cc1 + [c]1ccccc1 | 375 |
| propargyl | C#CCC(c1ccccc1)c1ccc(C)cc1 | C#CC[CH]c1ccc(C)cc1 + [c]1ccccc1 | 377 |
| H | Cc1ccc(Cc2ccccc2)cc1 | [CH2]c1ccc(C)cc1 + [c]1ccccc1 | 377 |

| substituent | molecule | product | bond dissociation enthalpy (kJ/mol) |
| --- | --- | --- | --- |
| tert-butyl | CC(C)(C)CC(=S)OCCCl | CC(C)(C)CC(=S)O[CH]CCl + [H] | 403 |
| H | CC(=S)OCCCl | CC(=S)O[CH]CCl + [H] | 404 |
| 4-aminophenyl | Nc1ccc(CC(=S)OCCCl)cc1 | Nc1ccc(CC(=S)O[CH]CCl)cc1 + [H] | 404 |
| trifluoromethyl | FC(F)(F)CC(=S)OCCCl | FC(F)(F)CC(=S)O[CH]CCl + [H] | 405 |
| methoxymethyl | COCCC(=S)OCCCl | COCCC(=S)O[CH]CCl + [H] | 406 |
| allyl | C=CCCC(=S)OCCCl | C=CCCC(=S)O[CH]CCl + [H] | 406 |
| cyano | N#CCC(=S)OCCCl | N#CCC(=S)O[CH]CCl + [H] | 406 |

Proton affinity

| substituent | molecule | product | proton affinity (kJ/mol) |
| --- | --- | --- | --- |
| nitro | NC(=O)N1CCC([N+](=O)[O-])CC1=O | NC(=O)N1CCC([N+](=O)[O-])CC1=[OH+] | 878 |
| chloro | NC(=O)N1CCC(Cl)CC1=O | NC(=O)N1CCC(Cl)CC1=[OH+] | 890 |
| acetoxy | CC(=O)OC1CCN(C(N)=O)C(=O)C1 | CC(=O)OC1CCN(C(N)=O)C(=[OH+])C1 | 896 |
| mercapto | NC(=O)N1CCC(S)CC1=O | NC(=O)N1CCC(S)CC1=[OH+] | 897 |
| carboxy | NC(=O)N1CCC(C(=O)O)CC1=O | NC(=O)N1CCC(C(=O)O)CC1=[OH+] | 904 |
| ethyl | CCC1CCN(C(N)=O)C(=O)C1 | CCC1CCN(C(N)=O)C(=[OH+])C1 | 907 |
| cyclopropyl | NC(=O)N1CCC(C2CC2)CC1=O | NC(=O)N1CCC(C2CC2)CC1=[OH+] | 908 |
| tert-butyl | CC(C)(C)C1CCN(C(N)=O)C(=O)C1 | CC(C)(C)C1CCN(C(N)=O)C(=[OH+])C1 | 911 |
| phenyl | NC(=O)N1CCC(c2ccccc2)CC1=O | NC(=O)N1CCC(c2ccccc2)CC1=[OH+] | 911 |
| dimethylamino | CN(C)C1CCN(C(N)=O)C(=O)C1 | CN(C)C1CCN(C(N)=O)C(=[OH+])C1 | 917 |
| acetamido | CC(=O)NC1CCN(C(N)=O)C(=O)C1 | CC(=O)NC1CCN(C(N)=O)C(=[OH+])C1 | 919 |
| hydroxymethyl | NC(=O)N1CCC(CO)CC1=O | NC(=O)N1CCC(CO)CC1=[OH+] | 923 |